Reaction enthalpies from bond strengths, calculated (isolated molecules, 298.15 K, bond dissociation enthalpies in kJ/mol, ±2 kJ/mol)

O=C(O)COCCc1ccccc1 + OO -> O=C(O)O + OCOCCc1ccccc1; broken C-C in O=C(O)COCCc1ccccc1 368.9, O-O in OO 209.5; formed C-O in O=C(O)O 465.2, C-O in OCOCCc1ccccc1 408.5; ΔH 578.4 - 873.7 = -295.3 kJ/mol

N#Cc1cncnc1N + ClCl -> Cl + N#Cc1cnc(Cl)nc1N; broken H-C in N#Cc1cncnc1N 456.1, Cl-Cl in ClCl 242.0; formed H-Cl in Cl 431.1, C-Cl in N#Cc1cnc(Cl)nc1N 391.4; ΔH 698.1 - 822.5 = -124.4 kJ/mol